# Bond dissociation enthalpies, calculated (isolated molecules, 298.15 K, machine-learned potential, ±2 kJ/mol)

## O=S(=O)(CC(F)(F)F)NCO

bond	radicals formed	bond dissociation enthalpy (kJ/mol)
C-S	O=[S](=O)NCO + [CH2]C(F)(F)F	302
N-S	O=[S](=O)CC(F)(F)F + [NH]CO	326
C-N	[NH]S(=O)(=O)CC(F)(F)F + [CH2]O	389
C-O	[CH2]NS(=O)(=O)CC(F)(F)F + hydroxyl radical, [OH]	397
C-C	[CH2]S(=O)(=O)NCO + F[C](F)F	402
C-H	O=S(=O)(CC(F)(F)F)N[CH]O + hydrogen atom, [H]	409
C-H	O=S(=O)([CH]C(F)(F)F)NCO + hydrogen atom, [H]	435
N-H	O=S(=O)(CC(F)(F)F)[N]CO + hydrogen atom, [H]	444
O-H	[O]CNS(=O)(=O)CC(F)(F)F + hydrogen atom, [H]	447
C-F	O=S(=O)(C[C](F)F)NCO + fluorine atom, [F]	525

## COC(=O)c1c(Br)n[nH]c1C=O

bond	radicals formed	bond dissociation enthalpy (kJ/mol)
C-Br	COC(=O)c1[c]n[nH]c1C=O + bromine atom, [Br]	350
C-O	methyl radical, [CH3] + [O]C(=O)c1c(Br)n[nH]c1C=O	373
C-H	COC(=O)c1c(Br)n[nH]c1[C]=O + hydrogen atom, [H]	399
C-H	[CH2]OC(=O)c1c(Br)n[nH]c1C=O + hydrogen atom, [H]	417
C-O	methoxy radical, C[O] + O=[C]c1c(Br)n[nH]c1C=O	423
C-C	COC(=O)c1[c][nH]nc1Br + formyl radical, [CH]=O	445
N-H	COC(=O)C1=C(C=O)[N]N=C1Br + hydrogen atom, [H]	467
C-C	CO[C]=O + O=Cc1[c]c(Br)n[nH]1	482